Computed geometry (isolated molecules, Å, at the energy minimum):

**NC[C@@H](C=O)Cc1ccncc1, C9H12N2O**

Rotational constants (GHz): 1.954, 0.537, 0.468

24
C9H12N2O
O -2.820 -1.279 1.820
C 0.525 1.518 -1.019
C 1.164 -0.080 -3.110
H 0.882 -1.138 2.471
H 1.433 -0.699 -3.956
C 1.498 1.847 -1.955
C -1.652 -1.577 1.849
C -0.163 0.315 -1.146
H -0.709 0.643 3.047
H 2.040 2.781 -1.871
H -0.145 -1.914 0.437
C -1.194 -0.115 -0.144
H -1.274 -2.285 2.612
H -2.004 -0.645 -0.645
C 0.176 -0.496 -2.226
H 1.341 -0.133 1.102
C -0.596 -1.037 0.917
N 0.033 0.836 2.386
C 0.510 -0.391 1.758
H -0.330 -1.440 -2.388
H 0.307 2.185 -0.196
N 1.829 1.072 -2.992
H -1.628 0.754 0.346
H 0.778 1.279 2.905

**C=CC/C=C/[C@@H](C=O)C(=C)C, C10H14O**

Rotational constants (GHz): 1.859, 0.481, 0.432

25
C10H14O
H -2.059 -1.233 4.322
H -0.486 -1.502 5.255
C 2.257 0.720 -1.175
H -0.822 2.690 -3.296
H -0.850 -0.670 -2.590
C -0.322 2.453 -2.367
C -0.170 0.060 -3.031
C -0.993 -1.421 4.304
H 0.733 -1.730 3.162
C -0.972 -1.428 1.798
O 2.859 -0.324 -1.154
H -0.779 -2.331 1.215
H -2.053 -1.337 1.920
C -0.439 -0.241 1.049
H 2.742 1.649 -1.527
H 0.732 1.766 -0.154
C 0.257 -0.316 -0.084
H -0.157 3.262 -1.668
H 0.763 -0.463 -3.247
H -0.626 0.731 1.497
C 0.794 0.886 -0.799
C 0.058 1.204 -2.089
C -0.336 -1.549 3.153
H -0.599 0.409 -3.967
H 0.468 -1.283 -0.526

**CC(C)(C)[C@@H](CO)[C@@]1(F)CCCc2c[nH]cc21, C14H22FNO**

Rotational constants (GHz): 0.660, 0.381, 0.356

39
C14H22FNO
H 0.283 -2.904 -1.131
H 4.352 0.398 1.074
H -1.813 0.420 3.360
H -2.605 -0.864 -2.089
N 3.362 0.382 1.233
H 1.458 -1.621 -0.830
H -0.622 -0.427 -3.673
H -1.318 -0.720 1.177
C -0.049 -1.074 -3.010
C 2.762 0.044 2.419
C -0.954 0.689 2.746
H 2.698 1.028 -0.684
C -0.164 0.889 0.352
H 3.345 -0.244 3.276
C 0.287 -0.068 3.218
H -2.206 0.785 0.976
H -0.648 3.134 -1.330
C 2.418 0.719 0.308
C -1.413 1.433 -1.785
H 0.611 0.892 -1.613
H -0.185 -2.102 -3.348
H -0.797 1.763 2.853
C 1.186 0.586 0.907
C 0.407 -1.892 -0.741
H -1.749 0.986 -2.717
H 0.572 0.245 4.223
C -0.486 -0.944 -1.545
O -0.954 2.723 -2.142
C 1.405 0.166 2.251
H 0.052 -1.135 3.272
H -1.982 -2.475 -1.769
H -2.284 1.501 -1.126
H 1.006 -0.820 -3.119
H -2.329 -1.389 -0.432
C -1.250 0.363 1.283
H 0.164 -1.913 0.320
C -1.937 -1.435 -1.445
C -0.321 0.558 -1.147
F -0.302 2.323 0.432